# Calculated geometry (gas phase, Å, at the energy minimum)

25
C8H10N2O4S
O -1.946 -0.168 2.843
S -0.837 0.411 2.164
C -1.958 -1.027 -1.404
N 0.451 -0.538 2.544
H 0.165 1.896 -0.041
O 1.364 -1.987 0.330
C 1.954 -0.989 0.644
H 3.054 -0.996 -0.865
C -0.510 0.869 -1.816
N 0.202 1.676 -2.701
H 0.436 2.586 -2.340
C -0.410 1.070 -0.439
C 1.723 -0.223 1.928
O 2.941 -0.442 -0.082
H -1.368 -0.357 -3.354
H -2.380 -1.475 0.668
H -2.564 -1.833 -1.793
H 0.204 -1.518 2.477
H 2.535 -0.482 2.610
C -1.078 0.214 0.429
C -1.861 -0.838 -0.032
O -0.418 1.757 2.389
H -0.197 1.737 -3.623
C -1.287 -0.192 -2.287
H 1.786 0.848 1.752

Structure: Nc1cccc(S(=O)(=O)NCC(=O)O)c1